**Calculated electron affinities of radicals (isolated molecules, 298.15 K, from a machine-learned potential, ±3 kJ/mol)**

{"radical": "CP(CNCC[NH])C1Cc2c[nH]c(Cl)c2C1B(O)O", "anion": "CP(CNCC[NH-])C1Cc2c[nH]c(Cl)c2C1B(O)O", "electron_affinity_kj_per_mol": 101}
{"radical": "CP(CNCCN)C1CC2=C[N]C(Cl)=C2C1B(O)O", "anion": "CP(CNCCN)C1Cc2c[n-]c(Cl)c2C1B(O)O", "electron_affinity_kj_per_mol": 260}
{"radical": "CP(CNCCN)C1Cc2c[nH]c(Cl)c2C1B([O])O", "anion": "CP(CNCCN)C1Cc2c[nH]c(Cl)c2C1B([O-])O", "electron_affinity_kj_per_mol": 301}